Computed conformers (isolated molecules, atoms numbered as in the SMILES, hydrogens last, from a machine-learned potential, ±0.1 kcal/mol):

O=C(O)c1nccc(CO)n1

{"conformer": "1", "shape": "O1-C2-O3-H12 180°; O1-C2-C4-N5 -180°; C7-C8-C9-O10 -180°; C8-C9-O10-H17 0°; hydrogen bond O3-H···N5 1.99 Å; hydrogen bond O10-H···N11 2.01 Å", "relative_energy_kcal_per_mol": 0.00}
{"conformer": "2", "shape": "O1-C2-O3-H12 -180°; O1-C2-C4-N5 180°; C7-C8-C9-O10 -1°; C8-C9-O10-H17 180°; hydrogen bond O3-H···N5 1.97 Å", "relative_energy_kcal_per_mol": 0.72}
{"conformer": "3", "shape": "O1-C2-O3-H12 0°; O1-C2-C4-N5 -179°; C7-C8-C9-O10 -179°; C8-C9-O10-H17 0°; hydrogen bond O10-H···N11 2.00 Å", "relative_energy_kcal_per_mol": 2.43}
{"conformer": "4", "shape": "O1-C2-O3-H12 0°; O1-C2-C4-N5 0°; C7-C8-C9-O10 -180°; C8-C9-O10-H17 0°; hydrogen bond O10-H···N11 2.00 Å", "relative_energy_kcal_per_mol": 2.69}
{"conformer": "5", "shape": "O1-C2-O3-H12 180°; O1-C2-C4-N5 1°; C7-C8-C9-O10 -171°; C8-C9-O10-H17 -14°; hydrogen bond O3-H···N11 2.02 Å; hydrogen bond O10-H···N11 2.09 Å", "relative_energy_kcal_per_mol": 2.69}

O[C@@H](/C=C\OC(F)(F)F)c1ccco1

{"conformer": "1", "shape": "H15-O1-C2-C3 -172°; O1-C2-C3-C4 -146°; C3-C4-O5-C6 169°; C4-O5-C6-F7 -59°; O1-C2-C10-C11 -124°", "relative_energy_kcal_per_mol": 0.00}
{"conformer": "2", "shape": "H15-O1-C2-C3 -170°; O1-C2-C3-C4 -139°; C3-C4-O5-C6 -176°; C4-O5-C6-F7 62°; O1-C2-C10-C11 -126°", "relative_energy_kcal_per_mol": 0.03}
{"conformer": "3", "shape": "H15-O1-C2-C3 -168°; O1-C2-C3-C4 -133°; C3-C4-O5-C6 171°; C4-O5-C6-F7 -59°; O1-C2-C10-C11 -125°", "relative_energy_kcal_per_mol": 0.05}
{"conformer": "4", "shape": "H15-O1-C2-C3 56°; O1-C2-C3-C4 -125°; C3-C4-O5-C6 -179°; C4-O5-C6-F7 60°; O1-C2-C10-C11 -9°", "relative_energy_kcal_per_mol": 0.67}
{"conformer": "5", "shape": "H15-O1-C2-C3 -58°; O1-C2-C3-C4 38°; C3-C4-O5-C6 -174°; C4-O5-C6-F7 179°; O1-C2-C10-C11 110°", "relative_energy_kcal_per_mol": 1.45}

CNc1cncnc1/N=N/CC(=O)NC1CCCC1

{"conformer": "1", "shape": "C1-N2-C3-C4 -18°; N7-C8-N9-N10 -34°; N9-N10-C11-C12 -120°; N10-C11-C12-O13 169°; C11-C12-N14-C15 178°", "relative_energy_kcal_per_mol": 0.00}
{"conformer": "2", "shape": "C1-N2-C3-C4 18°; N7-C8-N9-N10 30°; N9-N10-C11-C12 128°; N10-C11-C12-O13 -169°; C11-C12-N14-C15 -180°", "relative_energy_kcal_per_mol": 0.53}
{"conformer": "3", "shape": "C1-N2-C3-C4 18°; N7-C8-N9-N10 32°; N9-N10-C11-C12 129°; N10-C11-C12-O13 -168°; C11-C12-N14-C15 -179°", "relative_energy_kcal_per_mol": 0.56}
{"conformer": "4", "shape": "C1-N2-C3-C4 16°; N7-C8-N9-N10 30°; N9-N10-C11-C12 130°; N10-C11-C12-O13 -170°; C11-C12-N14-C15 180°", "relative_energy_kcal_per_mol": 0.72}
{"conformer": "5", "shape": "C1-N2-C3-C4 -11°; N7-C8-N9-N10 112°; N9-N10-C11-C12 -112°; N10-C11-C12-O13 31°; C11-C12-N14-C15 -177°; hydrogen bond N2-H···O13 2.04 Å", "relative_energy_kcal_per_mol": 2.03}

NC[C@@]1(N)C[C@H]2CCO[C@@H]2[C@H](CO)S1

{"conformer": "1", "shape": "H15-N1-C2-C3 156°; N1-C2-C3-N4 -58°; C2-C3-N4-H19 56°; C10-C11-C12-O13 -57°; C11-C12-O13-H32 -45°; C2 on C3 equatorial; N4 on C3 axial; C7 on C6 equatorial; O9 on C10 equatorial; C12 on C11 axial; hydrogen bond O13-H···N4 1.90 Å", "relative_energy_kcal_per_mol": 0.00}
{"conformer": "2", "shape": "H15-N1-C2-C3 66°; N1-C2-C3-N4 -180°; C2-C3-N4-H19 -50°; C10-C11-C12-O13 -58°; C11-C12-O13-H32 -45°; C2 on C3 equatorial; N4 on C3 axial; C7 on C6 equatorial; O9 on C10 equatorial; C12 on C11 axial; hydrogen bond O13-H···N4 1.91 Å", "relative_energy_kcal_per_mol": 0.82}
{"conformer": "3", "shape": "H15-N1-C2-C3 -165°; N1-C2-C3-N4 56°; C2-C3-N4-H19 -163°; C10-C11-C12-O13 -49°; C11-C12-O13-H32 78°; C2 on C3 equatorial; N4 on C3 axial; C7 on C6 equatorial; O9 on C10 equatorial; C12 on C11 axial; hydrogen bond N4-H···O13 2.13 Å; hydrogen bond N4-H···N1 2.30 Å", "relative_energy_kcal_per_mol": 1.52}
{"conformer": "4", "shape": "H15-N1-C2-C3 156°; N1-C2-C3-N4 -56°; C2-C3-N4-H19 45°; C10-C11-C12-O13 177°; C11-C12-O13-H32 54°; C2 on C3 equatorial; N4 on C3 axial; C7 on C6 equatorial; O9 on C10 equatorial; C12 on C11 axial", "relative_energy_kcal_per_mol": 1.64}
{"conformer": "5", "shape": "H15-N1-C2-C3 63°; N1-C2-C3-N4 -57°; C2-C3-N4-H19 -63°; C10-C11-C12-O13 72°; C11-C12-O13-H32 -51°; C2 on C3 equatorial; N4 on C3 axial; C7 on C6 equatorial; O9 on C10 equatorial; C12 on C11 axial; hydrogen bond O13-H···O9 1.98 Å", "relative_energy_kcal_per_mol": 1.83}